Calculated conformers (isolated molecules, atoms numbered as in the SMILES, hydrogens last, from a machine-learned potential, ±0.4 kJ/mol)

COC(=O)c1ccn(P(C)C)c1:

conformer: shape | ΔE (kJ/mol)
1: C1-O2-C3-O4 0°; O2-C3-C5-C6 0°; C7-N8-P9-C10 130° | 0.0
2: C1-O2-C3-O4 0°; O2-C3-C5-C6 180°; C7-N8-P9-C10 -51° | 0.1
3: C1-O2-C3-O4 0°; O2-C3-C5-C6 -180°; C7-N8-P9-C10 129° | 0.5
4: C1-O2-C3-O4 0°; O2-C3-C5-C6 0°; C7-N8-P9-C10 51° | 0.7

CP(C)C(O)(O)CC#N:

1: C1-P2-C4-O5 -165°; P2-C4-O5-H16 -176°; P2-C4-O6-H17 55°; P2-C4-C7-C8 -171° | 0.0
2: C1-P2-C4-O5 -69°; P2-C4-O5-H16 -175°; P2-C4-O6-H17 -69°; P2-C4-C7-C8 167° | 1.1
3: C1-P2-C4-O5 -63°; P2-C4-O5-H16 70°; P2-C4-O6-H17 178°; P2-C4-C7-C8 -173° | 1.8
4: C1-P2-C4-O5 -153°; P2-C4-O5-H16 -164°; P2-C4-O6-H17 42°; P2-C4-C7-C8 -63° | 4.4
5: C1-P2-C4-O5 59°; P2-C4-O5-H16 44°; P2-C4-O6-H17 -41°; P2-C4-C7-C8 64° | 7.6

C=C[C@@H](S/C=C\S)C1CCC1:

1: C1-C2-C3-S4 117°; C2-C3-S4-C5 -65°; C3-S4-C5-C6 -149°; C5-C6-S7-H18 8°; C2-C3-C8-C9 171° | 0.0
2: C1-C2-C3-S4 116°; C2-C3-S4-C5 -63°; C3-S4-C5-C6 -148°; C5-C6-S7-H18 174°; C2-C3-C8-C9 172° | 4.1
3: C1-C2-C3-S4 -119°; C2-C3-S4-C5 60°; C3-S4-C5-C6 -139°; C5-C6-S7-H18 6°; C2-C3-C8-C9 173° | 6.1
4: C1-C2-C3-S4 118°; C2-C3-S4-C5 -165°; C3-S4-C5-C6 -137°; C5-C6-S7-H18 5°; C2-C3-C8-C9 170° | 7.0
5: C1-C2-C3-S4 119°; C2-C3-S4-C5 -154°; C3-S4-C5-C6 73°; C5-C6-S7-H18 9°; C2-C3-C8-C9 67° | 7.4